Calculated vibrations (isolated molecules, harmonic)

**O=C(N[C@@H]1CCSC1)[C@@H]1O[C@@H]2CCCC[C@]23CCNCCC[C@@H]13, C18H30N2O2S**

Frequencies (harmonic, cm-1): 9, 20, 38, 54, 70, 90, 106, 130, 151, 166, 173, 204, 233, 240, 242, 274, 300, 312, 330, 340, 355, 376, 400, 429, 441, 455, 468, 484, 486, 506, 519, 548, 557, 581, 633, 653, 683, 695, 699, 718, 767, 781, 795, 815, 843, 843, 847, 878, 891, 896, 905, 910, 921, 947, 956, 977, 989, 1002, 1026, 1032, 1043, 1046, 1075, 1077, 1080, 1087, 1099, 1105, 1115, 1126, 1134, 1156, 1160, 1175, 1182, 1198, 1201, 1205, 1214, 1230, 1239, 1248, 1258, 1276, 1284, 1288, 1292, 1299, 1301, 1303, 1328, 1335, 1344, 1351, 1357, 1362, 1371, 1374, 1380, 1383, 1387, 1390, 1401, 1405, 1408, 1422, 1428, 1462, 1478, 1482, 1484, 1486, 1491, 1496, 1497, 1498, 1507, 1509, 1511, 1517, 1521, 1563, 1735, 2926, 2966, 3009, 3009, 3024, 3027, 3032, 3034, 3039, 3041, 3042, 3046, 3057, 3060, 3066, 3071, 3071, 3076, 3077, 3081, 3085, 3087, 3091, 3106, 3108, 3109, 3125, 3132, 3584, 3610
Zero-point energy: 1244.9 kJ/mol
Entropy at 298.15 K (vibrations below 60 cm^-1 counted as 60): 626.7 J/(mol K)
Rotational constants (GHz): 0.395, 0.134, 0.119

**O=C(N[C@@H]1CCSC1)c1ccc[nH]1, C9H12N2OS**

Frequencies (harmonic, cm-1): 36, 45, 70, 85, 128, 174, 198, 249, 304, 381, 432, 468, 508, 524, 585, 626, 652, 661, 703, 742, 746, 774, 823, 828, 858, 886, 899, 907, 915, 964, 994, 1002, 1060, 1061, 1069, 1103, 1126, 1132, 1178, 1196, 1239, 1260, 1291, 1299, 1302, 1328, 1348, 1392, 1451, 1478, 1483, 1486, 1495, 1507, 1546, 1602, 1708, 3058, 3074, 3076, 3102, 3118, 3134, 3136, 3240, 3258, 3277, 3613, 3653
Zero-point energy: 538.6 kJ/mol
Entropy at 298.15 K (vibrations below 60 cm^-1 counted as 60): 459.2 J/(mol K)
Rotational constants (GHz): 1.613, 0.365, 0.329

**O=C(NC1CCSCC1)C1CCCCC1, C12H21NOS**

Frequencies (harmonic, cm-1): 12, 34, 53, 60, 105, 166, 189, 200, 232, 237, 277, 304, 341, 359, 382, 416, 434, 440, 458, 466, 510, 594, 680, 717, 746, 759, 800, 802, 808, 842, 866, 907, 910, 923, 945, 946, 970, 1014, 1036, 1054, 1055, 1066, 1082, 1093, 1100, 1117, 1121, 1152, 1171, 1205, 1211, 1226, 1243, 1270, 1282, 1290, 1304, 1306, 1324, 1334, 1339, 1346, 1363, 1367, 1376, 1388, 1391, 1398, 1407, 1422, 1470, 1476, 1478, 1489, 1491, 1492, 1494, 1499, 1512, 1540, 1733, 3005, 3015, 3016, 3020, 3026, 3031, 3032, 3037, 3040, 3044, 3053, 3073, 3074, 3076, 3078, 3082, 3089, 3090, 3110, 3111, 3641
Zero-point energy: 844.3 kJ/mol
Entropy at 298.15 K (vibrations below 60 cm^-1 counted as 60): 512.9 J/(mol K)
Rotational constants (GHz): 1.696, 0.194, 0.186

**O=C(NC1CCSCC1)[C@@H]1CNC[C@@H]2NCC[C@@H]21, C13H23N3OS**

Frequencies (harmonic, cm-1): 19, 31, 51, 74, 99, 107, 118, 176, 188, 215, 231, 252, 294, 323, 336, 359, 374, 378, 409, 430, 456, 478, 513, 581, 623, 641, 651, 678, 709, 745, 766, 787, 795, 828, 841, 847, 869, 913, 936, 942, 945, 960, 967, 980, 987, 1000, 1018, 1032, 1053, 1062, 1098, 1108, 1117, 1128, 1157, 1162, 1166, 1174, 1183, 1187, 1213, 1228, 1235, 1252, 1273, 1276, 1293, 1304, 1308, 1320, 1330, 1338, 1346, 1355, 1360, 1368, 1379, 1388, 1393, 1402, 1405, 1417, 1448, 1471, 1475, 1482, 1484, 1488, 1493, 1495, 1510, 1538, 1542, 1734, 3006, 3009, 3021, 3025, 3029, 3037, 3037, 3038, 3042, 3063, 3070, 3079, 3081, 3085, 3092, 3094, 3106, 3108, 3111, 3117, 3501, 3531, 3639
Zero-point energy: 955.9 kJ/mol
Entropy at 298.15 K (vibrations below 60 cm^-1 counted as 60): 550.1 J/(mol K)
Rotational constants (GHz): 0.710, 0.212, 0.188